## Reaction thermochemistry (computed, gas phase, 298.15 K, from a machine-learned potential, ±0.8 kcal/mol)

reaction: type | ΔH (kcal/mol) | ΔG (kcal/mol)
C#Cc1cc(S)cc(S(N)(=O)=O)c1 + O[N+](=O)[O-] → C#Cc1cc(S)c([N+](=O)[O-])c(S(N)(=O)=O)c1 + O: nitration of the aromatic ring with nitric acid | -22.3 | -20.0
C#Cc1cc(S)cc(S(N)(=O)=O)c1 + ClCl → C#Cc1cc(S)cc(S(N)(=O)=O)c1Cl + Cl: chlorination of the aromatic ring | -25.2 | -24.6
C#Cc1cc(S)cc(S(N)(=O)=O)c1 + ClCl → C#Cc1cc(S(N)(=O)=O)cc(S)c1Cl + Cl: chlorination of the aromatic ring | -27.8 | -27.1
C#Cc1cc(S)cc(S(N)(=O)=O)c1 + [H][H] → C=Cc1cc(S)cc(S(N)(=O)=O)c1: hydrogenation of the C#C bond to C=C | -41.9 | -33.5
C#Cc1cc(S)cc(S(N)(=O)=O)c1 + C → C#C + Cc1cc(S)cc(S(N)(=O)=O)c1: exchange of groups with methane | 6.7 | 5.6
C#Cc1cc(S)cc(S(N)(=O)=O)c1 + O[N+](=O)[O-] → C#Cc1cc(S(N)(=O)=O)cc(S)c1[N+](=O)[O-] + O: nitration of the aromatic ring with nitric acid | -22.5 | -21.1